Electron affinities of radicals (computed, isolated molecules, 298.15 K, machine-learned potential, ±0.5 kcal/mol)

radical: anion; electron affinity (kcal/mol)
[NH]N1C=CC=CC1: [NH-]N1C=CC=CC1; 16.1
[NH]CCCCl: [NH-]CCCCl; 24.0
[NH]Cc1cccc(NCN)c1: [NH-]Cc1cccc(NCN)c1; 25.0
FC(F)C1CC[N]CN1: FC(F)C1CC[N-]CN1; 28.4
FC(F)C1CCNC[N]1: FC(F)C1CCNC[N-]1; 34.1
[NH]CNc1cccc(CN)c1: [NH-]CNc1cccc(CN)c1; 34.2
CN(C)C[N]c1cccc(N(C)C)c1: CN(C)C[N-]c1cccc(N(C)C)c1; 40.6
NC[N]c1cccc(CN)c1: NC[N-]c1cccc(CN)c1; 43.3
COCCC(=O)[CH]CO: COCCC(=O)[CH-]CO; 51.1
[CH2]S(=O)(=O)C12CCCC1CCC2: [CH2-]S(=O)(=O)C12CCCC1CCC2; 52.4
CC(=O)CCC(=O)C(=O)[CH]S: CC(=O)CCC(=O)C(=O)[CH-]S; 53.9
COCCC(=O)CC[O]: COCCC(=O)CC[O-]; 56.5
COC[CH]C(=O)CCO: COC[CH-]C(=O)CCO; 57.0
CC(=O)[CH]CC(=O)C(=O)CS: CC(=O)[CH-]CC(=O)C(=O)CS; 62.2
[CH2]C(=O)CCC(=O)C(=O)CS: [CH2-]C(=O)CCC(=O)C(=O)CS; 64.0
CC(=O)C[CH]C(=O)C(=O)CS: CC(=O)C[CH-]C(=O)C(=O)CS; 67.7
CC(=O)CCC(=O)C(=O)C[S]: CC(=O)CCC(=O)C(=O)C[S-]; 70.6
[C]#CCCC#CBr: [C-]#CCCC#CBr; 71.7
[NH]C(=O)c1cccc(C=CCCl)c1: [NH-]C(=O)c1cccc(C=CCCl)c1; 74.4